## Geometry of CC[C@@H]1CC(=O)N(Cc2ccccc2)C1, C13H17NO, calculated (gas phase, Å, at the energy minimum)

32
C13H17NO
C 4.233 0.892 -0.840
C 2.800 1.189 -0.425
C 2.174 0.061 0.377
C 1.978 -1.246 -0.396
C 0.724 -1.862 0.195
O 0.292 -2.981 -0.010
N 0.134 -0.916 0.982
C -1.208 -1.081 1.498
C -2.235 -0.402 0.626
C -2.925 0.722 1.067
C -3.847 1.358 0.239
C -4.079 0.872 -1.041
C -3.390 -0.253 -1.490
C -2.474 -0.887 -0.662
C 0.760 0.386 0.872
H 4.652 1.709 -1.426
H 4.288 -0.014 -1.444
H 4.867 0.747 0.035
H 2.185 1.368 -1.312
H 2.771 2.109 0.164
H 2.798 -0.146 1.251
H 1.776 -1.055 -1.453
H 2.810 -1.942 -0.335
H -1.390 -2.154 1.541
H -1.250 -0.677 2.510
H -2.743 1.103 2.065
H -4.380 2.228 0.594
H -4.794 1.363 -1.686
H -3.573 -0.637 -2.484
H -1.939 -1.764 -1.004
H 0.224 1.019 0.156
H 0.761 0.894 1.838

Rotational constants (GHz): 1.046, 0.338, 0.304